## Calculated enthalpies of homolysis (gas phase, 298.15 K, machine-learned potential, ±2 kJ/mol)

### CC(=O)c1cc([N+](=O)[O-])no1

bond	radicals formed	enthalpy of homolysis (kJ/mol)
C-H	CC(=O)c1[c]c([N+](=O)[O-])no1 + [H]	522.8
C-C	C[C]=O + O=[N+]([O-])c1c[c]on1	432.5
C-H	[CH2]C(=O)c1cc([N+](=O)[O-])no1 + [H]	400.9
C-C	[CH3] + O=[C]c1cc([N+](=O)[O-])no1	375.7
C-N	CC(=O)c1c[c]no1 + O=[N+][O-]	284.9

### O=C(O)C(COC(F)(F)F)=NO

bond	radicals formed	enthalpy of homolysis (kJ/mol)
C-F	O=C(O)C(CO[C](F)F)=NO + [F]	536.1
O-H	[O]C(=O)C(COC(F)(F)F)=NO + [H]	466.4
C-O	O=[C]C(COC(F)(F)F)=NO + [OH]	458.3
C-O	[O]CC(=NO)C(=O)O + F[C](F)F	433.0
C-C	O=C(O)[C]=NO + [CH2]OC(F)(F)F	401.0
C-C	O=[C]O + ON=[C]COC(F)(F)F	400.0
C-H	O=C(O)C([CH]OC(F)(F)F)=NO + [H]	370.4
O-H	[O]N=C(COC(F)(F)F)C(=O)O + [H]	345.1
C-O	[CH2]C(=NO)C(=O)O + [O]C(F)(F)F	334.7
N-O	[N]=C(COC(F)(F)F)C(=O)O + [OH]	270.1

### O=CCC(=O)C(=O)Cc1ccc([N+](=O)[O-])cc1

bond	radicals formed	enthalpy of homolysis (kJ/mol)
C-H	O=CCC(=O)C(=O)Cc1c[c]c([N+](=O)[O-])cc1 + [H]	483.4
C-H	O=CCC(=O)C(=O)Cc1[c]cc([N+](=O)[O-])cc1 + [H]	476.4
C-C	[CH2]C(=O)C(=O)CC=O + O=[N+]([O-])c1cc[c]cc1	403.9
C-H	O=C[CH]C(=O)C(=O)Cc1ccc([N+](=O)[O-])cc1 + [H]	380.1
C-H	O=[C]CC(=O)C(=O)Cc1ccc([N+](=O)[O-])cc1 + [H]	376.1
C-H	O=CCC(=O)C(=O)[CH]c1ccc([N+](=O)[O-])cc1 + [H]	348.9
C-C	[CH2]C=O + O=[C]C(=O)Cc1ccc([N+](=O)[O-])cc1	320.2
C-C	O=[C]CC=O + O=[C]Cc1ccc([N+](=O)[O-])cc1	316.3
C-C	[CH]=O + [CH2]C(=O)C(=O)Cc1ccc([N+](=O)[O-])cc1	314.6
C-N	O=CCC(=O)C(=O)Cc1cc[c]cc1 + O=[N+][O-]	310.3
C-C	O=[C]C(=O)CC=O + [CH2]c1ccc([N+](=O)[O-])cc1	295.0

### FC(F)(F)C(c1nncs1)C1CCNC1

bond	radicals formed	enthalpy of homolysis (kJ/mol)
C-F	[F] + F[C](F)C(c1nncs1)C1CCNC1	529.1
C-H	FC(F)(F)C(c1nn[c]s1)C1CCNC1 + [H]	476.4
C-C	FC(F)(F)[CH]C1CCNC1 + [c]1nncs1	437.6
C-H	FC(F)(F)C(c1nncs1)C1[CH]CNC1 + [H]	410.7
C-H	FC(F)(F)C([C]1CCNC1)c1nncs1 + [H]	404.5
N-H	FC(F)(F)C(c1nncs1)C1CC[N]C1 + [H]	385.4
C-H	FC(F)(F)[C](c1nncs1)C1CCNC1 + [H]	381.6
C-H	FC(F)(F)C(c1nncs1)C1C[CH]NC1 + [H]	379.1
C-H	FC(F)(F)C(c1nncs1)C1[CH]NCC1 + [H]	370.8
C-C	F[C](F)F + [CH](c1nncs1)C1CCNC1	353.5
C-C	FC(F)(F)[CH]c1nncs1 + [CH]1CCNC1	333.0

### COC(=O)COc1cccc(Br)c1

bond	radicals formed	enthalpy of homolysis (kJ/mol)
C-H	COC(=O)COc1cc[c]c(Br)c1 + [H]	481.5
C-H	COC(=O)COc1[c]c(Br)ccc1 + [H]	476.6
C-H	COC(=O)COc1[c]ccc(Br)c1 + [H]	473.3
C-H	COC(=O)COc1c[c]cc(Br)c1 + [H]	472.0
C-O	COC(=O)C[O] + Brc1c[c]ccc1	428.7
C-H	[CH2]OC(=O)COc1cccc(Br)c1 + [H]	418.5
C-O	C[O] + O=[C]COc1cccc(Br)c1	418.5
C-H	COC(=O)[CH]Oc1cccc(Br)c1 + [H]	376.4
C-O	[CH3] + [O]C(=O)COc1cccc(Br)c1	374.6
C-C	CO[C]=O + [CH2]Oc1cccc(Br)c1	369.9
C-Br	COC(=O)COc1c[c]ccc1 + [Br]	343.1
C-O	[CH2]C(=O)OC + [O]c1cccc(Br)c1	253.7

### CC(=O)c1cscc1C

bond	radicals formed	enthalpy of homolysis (kJ/mol)
C-H	CC(=O)c1cs[c]c1C + [H]	493.3
C-H	CC(=O)c1[c]scc1C + [H]	489.1
C-C	CC(=O)c1[c]csc1 + [CH3]	444.3
C-C	C[C]=O + Cc1[c]csc1	422.3
C-H	[CH2]C(=O)c1cscc1C + [H]	405.7
C-H	[CH2]c1cscc1C(C)=O + [H]	380.4
C-C	[CH3] + Cc1cscc1[C]=O	353.2

### CS(=O)(=O)N1CCC([N+](=O)[O-])CC1

bond	radicals formed	enthalpy of homolysis (kJ/mol)
C-H	[CH2]S(=O)(=O)N1CCC([N+](=O)[O-])CC1 + [H]	433.2
C-H	CS(=O)(=O)N1C[CH]C([N+](=O)[O-])CC1 + [H]	423.6
C-H	CS(=O)(=O)N1[CH]CC([N+](=O)[O-])CC1 + [H]	395.8
C-H	CS(=O)(=O)N1CC[C]([N+](=O)[O-])CC1 + [H]	394.3
C-S	[CH3] + O=[N+]([O-])C1CCN([S](=O)=O)CC1	310.1
N-S	C[S](=O)=O + O=[N+]([O-])C1CC[N]CC1	301.3
C-N	CS(=O)(=O)N1CC[CH]CC1 + O=[N+][O-]	255.3

### CN(C)c1cc(N)cc(O)c1

bond	radicals formed	enthalpy of homolysis (kJ/mol)
C-H	CN(C)c1cc(N)[c]c(O)c1 + [H]	481.7
C-H	CN(C)c1[c]c(O)cc(N)c1 + [H]	473.2
C-H	CN(C)c1[c]c(N)cc(O)c1 + [H]	472.9
C-O	CN(C)c1c[c]cc(N)c1 + [OH]	466.1
C-N	CN(C)c1c[c]cc(O)c1 + [NH2]	434.1
C-N	C[N]C + Nc1c[c]cc(O)c1	395.0
N-H	CN(C)c1cc([NH])cc(O)c1 + [H]	379.3
C-H	[CH2]N(C)c1cc(N)cc(O)c1 + [H]	376.6
O-H	CN(C)c1cc(N)cc([O])c1 + [H]	362.9
C-N	[CH3] + C[N]c1cc(N)cc(O)c1	291.4